## Calculated isomers (gas phase, 298.15 K, from a machine-learned potential, ±0.2 kcal/mol)

### C9H11NO3

isomer                              relative enthalpy (kcal/mol)
COC(=O)[C@H]1C=C[C@@H](C(N)=O)C=C1  0.0
COC(=O)[C@H]1C=C[C@H](C(N)=O)C=C1   3.2

### C7H12N2

isomer             relative enthalpy (kcal/mol)
C=C(C)/C=C/C=N/CN  0.0
C=C(C)/C=C/C=N\CN  3.2
C=C(C)/C=C\C=N\CN  5.0
C=C(C)/C=C\C=N/CN  8.5

### C14H22O2

isomer                                   relative enthalpy (kcal/mol)
C[C@@H]1COC[C@@H]2CCC[C@@]21C(=O)CC1CC1  0.0
C[C@@H]1COC[C@H]2CCC[C@]21C(=O)CC1CC1    1.1
C[C@@H]1COC[C@@H]2CCC[C@]21C(=O)CC1CC1   5.5
C[C@@H]1COC[C@H]2CCC[C@@]21C(=O)CC1CC1   5.5